**Conformers of CN(C)c1cnc(C(F)F)c2nn(C(=O)O)nc12, computed (isolated molecules, atoms numbered as in the SMILES, hydrogens last, ±0.1 kcal/mol)**

conformer: shape, energy above the lowest (kcal/mol)
- 1: C1-N2-C4-C5 -146°; N6-C7-C8-F9 122°; N12-N13-C14-O15 180°; N13-C14-O16-H27 0°; hydrogen bond O16-H···N12 1.97 Å, 0.00
- 2: C1-N2-C4-C5 2°; N6-C7-C8-F9 128°; N12-N13-C14-O15 -178°; N13-C14-O16-H27 0°; hydrogen bond O16-H···N12 1.98 Å, 2.94
- 3: C1-N2-C4-C5 -1°; N6-C7-C8-F9 54°; N12-N13-C14-O15 -2°; N13-C14-O16-H27 0°; hydrogen bond O16-H···N17 1.98 Å, 3.83
- 4: C1-N2-C4-C5 -143°; N6-C7-C8-F9 -121°; N12-N13-C14-O15 0°; N13-C14-O16-H27 180°, 3.87
- 5: C1-N2-C4-C5 -137°; N6-C7-C8-F9 40°; N12-N13-C14-O15 2°; N13-C14-O16-H27 0°; hydrogen bond O16-H···N17 1.97 Å, 3.87